**Electron affinities of radicals (computed, gas phase, 298.15 K, from a machine-learned potential, ±2 kJ/mol)**

radical: anion | electron affinity (kJ/mol)
C=CCN=C[CH]C(=O)OC: C=CCN=C[CH-]C(=O)OC | 228